**Bond lengths and angles (calculated, isolated molecules, atoms numbered as in the SMILES, hydrogens last)**

**C#C[C@@H]1C[C@H](C#N)CCC1=O**

bond: length (Å)
C1#C2: 1.204
C2-C3: 1.456
C3-C4: 1.540
C4-C5: 1.531
C5-C6: 1.464
C6#N7: 1.156
C5-C8: 1.531
C8-C9: 1.529
C9-C10: 1.512
C10=O11: 1.205
C10-C3: 1.531

angle: value (degrees)
C1-C2-C3: 178.1
C2-C3-C4: 111.2
C2-C3-C10: 112.7
C4-C3-C10: 109.6
C3-C4-C5: 110.8
C4-C5-C6: 110.3
C4-C5-C8: 110.9
C6-C5-C8: 110.7
C5-C6-N7: 179.2
C5-C8-C9: 110.3
C8-C9-C10: 111.0
C9-C10-O11: 122.9
C9-C10-C3: 114.0
O11-C10-C3: 123.1

**C#C[C@@H]1C[C@@H](C(C)C)CCC1=O**

bond: length (Å)
C1#C2: 1.206
C2-C3: 1.463
C3-C4: 1.542
C4-C5: 1.527
C5-C6: 1.537
C6-C7: 1.526
C6-C8: 1.525
C5-C9: 1.529
C9-C10: 1.535
C10-C11: 1.506
C11=O12: 1.209
C11-C3: 1.531

angle: value (degrees)
C1-C2-C3: 178.9
C2-C3-C4: 111.5
C2-C3-C11: 110.1
C4-C3-C11: 108.6
C3-C4-C5: 112.0
C4-C5-C6: 111.8
C4-C5-C9: 109.4
C6-C5-C9: 114.1
C5-C6-C7: 113.8
C5-C6-C8: 111.5
C7-C6-C8: 110.1
C5-C9-C10: 111.3
C9-C10-C11: 110.1
C10-C11-O12: 123.7

**C#C[C@@H]1C[C@@H](C(F)(F)F)CCC1=O**

bond: length (Å)
C1#C2: 1.205
C2-C3: 1.463
C3-C4: 1.540
C4-C5: 1.527
C5-C6: 1.509
C6-F7: 1.341
C6-F8: 1.339
C6-F9: 1.339
C5-C10: 1.528
C10-C11: 1.532
C11-C12: 1.508
C12=O13: 1.207
C12-C3: 1.532

angle: value (degrees)
C1-C2-C3: 178.3
C2-C3-C4: 111.3
C2-C3-C12: 109.9
C4-C3-C12: 109.1
C3-C4-C5: 110.8
C4-C5-C6: 110.6
C4-C5-C10: 110.9
C6-C5-C10: 110.9
C5-C6-F7: 112.2
C5-C6-F8: 111.6
C5-C6-F9: 111.6
F7-C6-F8: 107.0
F7-C6-F9: 107.0
F8-C6-F9: 107.0

**C#C[C@@H]1C[C@H](C(F)(F)F)CCC1=O**

bond: length (Å)
C1#C2: 1.204
C2-C3: 1.456
C3-C4: 1.541
C4-C5: 1.526
C5-C6: 1.510
C6-F7: 1.339
C6-F8: 1.339
C6-F9: 1.339
C5-C10: 1.526
C10-C11: 1.530
C11-C12: 1.512
C12=O13: 1.205
C12-C3: 1.531

angle: value (degrees)
C1-C2-C3: 178.2
C2-C3-C4: 111.5
C2-C3-C12: 112.7
C4-C3-C12: 109.6
C3-C4-C5: 110.8
C4-C5-C6: 110.7
C4-C5-C10: 111.0
C6-C5-C10: 111.1
C5-C6-F7: 111.6
C5-C6-F8: 112.1
C5-C6-F9: 111.5
F7-C6-F8: 107.2
F7-C6-F9: 107.0
F8-C6-F9: 107.1

**C#C[C@@H]1C[C@@H](C=C)CCC1=O**

bond: length (Å)
C1#C2: 1.206
C2-C3: 1.463
C3-C4: 1.541
C4-C5: 1.530
C5-C6: 1.497
C6=C7: 1.332
C5-C8: 1.531
C8-C9: 1.533
C9-C10: 1.506
C10=O11: 1.208
C10-C3: 1.531

angle: value (degrees)
C1-C2-C3: 179.1
C2-C3-C4: 111.4
C2-C3-C10: 110.1
C4-C3-C10: 108.8
C3-C4-C5: 112.1
C4-C5-C6: 110.5
C4-C5-C8: 109.9
C6-C5-C8: 110.7
C5-C6-C7: 124.6
C5-C8-C9: 112.0
C8-C9-C10: 110.1
C9-C10-O11: 123.8
C9-C10-C3: 114.8
O11-C10-C3: 121.4

**C#C[C@@H]1C[C@H](C=C)CCC1=O**

bond: length (Å)
C1#C2: 1.204
C2-C3: 1.457
C3-C4: 1.542
C4-C5: 1.529
C5-C6: 1.497
C6=C7: 1.332
C5-C8: 1.530
C8-C9: 1.531
C9-C10: 1.510
C10=O11: 1.207
C10-C3: 1.529

angle: value (degrees)
C1-C2-C3: 178.1
C2-C3-C4: 111.7
C2-C3-C10: 112.8
C4-C3-C10: 109.3
C3-C4-C5: 112.0
C4-C5-C6: 110.6
C4-C5-C8: 110.0
C6-C5-C8: 110.9
C5-C6-C7: 124.6
C5-C8-C9: 111.5
C8-C9-C10: 110.6
C9-C10-O11: 123.1
C9-C10-C3: 113.7
O11-C10-C3: 123.2